Tautomeric equilibria (calculated, gas phase, 298.15 K, ±1.2 to 4 kJ/mol)

tautomer A: tautomer B; ΔH (A to B) (kJ/mol); ΔG (A to B) (kJ/mol)
CC(=O)NC1COC(C2CC2)C1: C=C(O)NC1COC(C2CC2)C1; 103; 106
CC(=O)NC1COC(C2CC2)C1: CC(O)=NC1COC(C2CC2)C1; 49; 55
CN(C)C=C=CS: CN(C)C=CC=S; -95; -93
C#CCCC=N: C#CCC=CN; 5; 6
C=C(C)CC(=O)CC(O)c1ccccc1: C=C(C)CC(O)=CC(O)c1ccccc1; 46; 43
C=C(C)CC(=O)CC(O)c1ccccc1: CC(C)=CC(O)=CC(O)c1ccccc1; 37; 33
C=C(C)CC(=O)CC(O)c1ccccc1: C=C(C)C=C(O)CC(O)c1ccccc1; 35; 33
C=C(C)CC(=O)CC(O)c1ccccc1: CC(C)=CC(=O)CC(O)c1ccccc1; -10; -16
CCC(N)Cc1nnc(OC(C#N)(COC)NC(C)=O)cc1Br: CCC(N)Cc1nnc(OC(C#N)(COC)N=C(C)O)cc1Br; 42; 43
CCC(N)Cc1nnc(OC(C#N)(COC)NC(C)=O)cc1Br: C=C(O)NC(C#N)(COC)Oc1cc(Br)c(CC(N)CC)nn1; 98; 101
CSc1nc(O)cs1: CSC1=NC(=O)CS1; -19; -19